## Calculated electron affinities of radicals (isolated molecules, 298.15 K, ±0.02 eV)

radical	anion	electron affinity (eV)
[CH2]C(=O)c1nc(C(C)C)co1	[CH2-]C(=O)c1nc(C(C)C)co1	2.170
[C]#CCCC(O)Br	[C-]#CCCC(O)Br	3.639
CSC[N]C(=O)NCN	CSC[N-]C(=O)NCN	2.811
CSCNC(=O)[N]CN	CSCNC(=O)[N-]CN	2.848